Relaxed molecules, calculated positions (Å). Atoms in the order of the SMILES, hydrogens last

# C#CC(=O)C(=O)c1ccc([N+](=O)[O-])cc1

Double bonds: C3=O4, C5=O6, N11=O12
Triple bond: C1#C2
Aromatic bonds: C7:C8, C7:C15, C8:C9, C9:C10, C10:C14, C14:C15

Angles: C1–C2–C3 178°, C2–C3–O4 123°, C2–C3–C5 115°, O4–C3–C5 122°, C3–C5–O6 118°, C3–C5–C7 120°, O6–C5–C7 123°, C5–C7–C8 117°, C5–C7–C15 123°, C8–C7–C15 120°, C7–C8–C9 120°, C8–C9–C10 118°, C9–C10–N11 119°, C9–C10–C14 123°, N11–C10–C14 119°, C10–N11–O12 117°, C10–N11–O13 117°, O12–N11–O13 125°, C10–C14–C15 119°, C7–C15–C14 120°

atom x y z
C1 4.240 -2.761 -1.005
C2 3.490 -1.823 -0.902
C3 2.590 -0.703 -0.734
O4 2.965 0.412 -0.450
C5 1.112 -1.003 -1.028
O6 0.866 -1.866 -1.840
C7 0.051 -0.195 -0.370
C8 -1.234 -0.264 -0.914
C9 -2.280 0.431 -0.333
C10 -2.016 1.180 0.806
N11 -3.123 1.919 1.436
O12 -4.221 1.845 0.907
O13 -2.872 2.557 2.446
C14 -0.757 1.259 1.376
C15 0.288 0.569 0.775
H16 4.907 -3.583 -1.101
H17 -1.395 -0.870 -1.794
H18 -3.279 0.404 -0.736
H19 -0.607 1.854 2.263
H20 1.277 0.633 1.197

# N#CC[C@H]1C(=O)NC(=O)[C@H]1C(F)F

Double bonds: C5=O6, C8=O9
Triple bond: N1#C2

Angles: N1–C2–C3 178°, C2–C3–C4 111°, C3–C4–C5 112°, C3–C4–C10 120°, C5–C4–C10 104°, C4–C5–O6 127°, C4–C5–N7 107°, O6–C5–N7 126°, C5–N7–C8 114°, N7–C8–O9 126°, N7–C8–C10 107°, O9–C8–C10 127°, C4–C10–C8 104°, C4–C10–C11 116°, C8–C10–C11 106°, C10–C11–F12 109°, C10–C11–F13 111°, F12–C11–F13 107°

atom x y z
N1 1.896 1.131 -2.995
C2 0.920 0.861 -2.437
C3 -0.299 0.553 -1.691
C4 -0.106 0.786 -0.193
C5 -1.439 0.843 0.540
O6 -2.481 1.274 0.124
N7 -1.219 0.349 1.815
C8 0.018 -0.236 1.991
O9 0.426 -0.741 3.002
C10 0.738 -0.188 0.644
C11 0.802 -1.617 0.141
F12 -0.462 -2.071 -0.099
F13 1.478 -1.682 -1.027
H14 -0.603 -0.469 -1.904
H15 -1.095 1.214 -2.030
H16 0.323 1.783 -0.066
H17 -1.930 0.344 2.529
H18 1.762 0.149 0.792
H19 1.272 -2.283 0.861

# CC(C)C[C@H](CCl)C(=O)O

Double bond: C8=O9

Angles: C1–C2–C3 111°, C1–C2–C4 112°, C3–C2–C4 109°, C2–C4–C5 115°, C4–C5–C6 109°, C4–C5–C8 109°, C6–C5–C8 109°, C5–C6–Cl7 111°, C5–C8–O9 124°, C5–C8–O10 113°, O9–C8–O10 123°

C5 [C@H]: H20, C6, C8 anticlockwise seen from C4

atom x y z
C1 -0.729 1.263 -1.513
C2 0.476 0.412 -1.131
C3 1.753 0.994 -1.726
C4 0.633 0.288 0.383
C5 -0.552 -0.360 1.110
C6 -0.249 -0.435 2.594
Cl7 -1.646 -1.065 3.512
C8 -0.763 -1.755 0.570
O9 -0.011 -2.676 0.754
O10 -1.876 -1.856 -0.181
H11 -1.666 0.813 -1.191
H12 -0.779 1.394 -2.594
H13 -0.651 2.255 -1.062
H14 0.336 -0.592 -1.547
H15 1.681 1.067 -2.811
H16 1.932 1.996 -1.335
H17 2.619 0.378 -1.484
H18 0.784 1.287 0.803
H19 1.530 -0.296 0.606
H20 -1.460 0.219 0.955
H21 0.583 -1.108 2.782
H22 -0.029 0.551 2.990
H23 -1.917 -2.773 -0.484